## Geometry, computed (isolated molecules, Å, at the energy minimum)

### C(=N/[C@@H]1[C@H]2CC[C@@H]2CCC[C@@H]1/N=N/c1c[nH]nn1)/c1nnc[nH]1, C14H19N9

Rotational constants (GHz): 0.356, 0.196, 0.136

42
C14H19N9
C -2.202 -3.186 -1.604
H 2.537 -2.409 0.560
N -3.819 2.782 -1.323
C 3.286 1.662 0.652
H -5.930 0.634 -1.890
C -1.828 -2.302 0.324
H 4.783 -1.296 0.690
N -1.747 1.785 -0.716
C 0.503 -0.451 0.457
H 2.351 2.467 -1.112
C 1.847 -0.427 1.161
C 3.936 -0.856 1.211
H -1.378 -1.200 -1.413
H 3.062 -0.076 -0.613
H 4.273 -0.447 2.164
H 3.277 1.863 1.728
N -0.529 -0.526 1.484
C 2.212 2.512 -0.027
C -3.875 0.554 -1.361
H 1.716 0.091 2.114
H 2.525 -2.247 2.330
N -5.063 1.097 -1.679
C 2.662 -1.715 1.392
N -2.646 -4.029 -0.704
H 0.473 -1.310 -0.222
N -2.421 -3.458 0.527
H 0.585 2.073 1.360
H 0.111 2.928 -0.084
C 0.326 0.832 -0.388
C 3.074 0.179 0.452
H 4.269 1.963 0.283
N -5.023 2.441 -1.662
N -1.668 -2.087 -1.013
H -2.158 -1.432 2.256
C -1.482 -1.368 1.408
N -1.058 0.766 -0.900
H -3.712 -0.505 -1.289
C -3.079 1.657 -1.140
C 0.757 2.133 0.284
H -2.243 -3.331 -2.669
H 2.362 3.555 0.256
H 0.934 0.681 -1.287

### C(=N/[C@@H]1[C@H]2CC[C@@H]2CCC[C@@H]1/N=N\c1c[nH]nn1)/c1nnc[nH]1, C14H19N9

Rotational constants (GHz): 0.437, 0.211, 0.170

42
C14H19N9
C -1.853 0.030 -1.303
C 2.470 -1.762 0.525
C 3.691 -1.145 0.606
H -1.675 -0.789 -2.003
C -3.354 1.226 -2.261
C -1.837 1.392 -2.023
C -0.852 1.598 -3.158
N 1.741 -2.152 -0.647
N 3.956 -1.156 1.932
N 0.853 -1.412 -1.107
H -1.273 1.209 -4.088
N -1.276 -1.305 0.632
N 0.768 1.153 3.705
C -0.270 -0.508 2.759
H 1.179 0.154 5.532
N 2.074 -2.129 1.771
C 0.485 0.895 -2.894
H 0.403 -0.158 -3.161
N 0.092 -0.905 4.013
H -4.007 -0.652 -1.154
C 0.550 -0.114 -0.476
H -1.693 2.162 -1.258
H 0.023 -1.834 4.389
H 0.741 1.954 -1.003
C 0.999 0.991 -1.449
H 1.111 0.018 0.449
H 4.751 -0.781 2.419
H 2.091 0.948 -1.465
N 2.984 -1.746 2.629
H 1.239 1.320 -3.558
H -1.075 0.795 0.528
C -0.943 -0.088 -0.105
C 0.745 0.152 4.548
N 0.124 0.733 2.562
H -3.986 2.109 -2.198
H -0.686 2.666 -3.314
H -3.558 0.732 -0.135
H -3.539 0.717 -3.208
H -1.217 -2.385 2.324
H 4.350 -0.723 -0.128
C -3.368 0.224 -1.082
C -0.961 -1.435 1.856